Bond dissociation enthalpies (calculated, isolated molecules, 298.15 K, some bonds left out, from a machine-learned potential, ±1.9 kJ/mol)

**C#CCCOCOC**

bond: radicals formed; bond dissociation enthalpy (kJ/mol)
C-C: C#C[CH2] + [CH2]OCOC; 320.0
C-O: C#CCCOC[O] + [CH3]; 348.7
C-O: C#CC[CH2] + COC[O]; 360.2
C-O: C#CCC[O] + [CH2]OC; 371.1
C-O: C#CCCO[CH2] + C[O]; 371.9
C-H: C#C[CH]COCOC + [H]; 377.7
C-H: C#CC[CH]OCOC + [H]; 406.2
C-H: C#CCCOCO[CH2] + [H]; 406.6
C-H: C#CCCO[CH]OC + [H]; 406.7
C-C: [C]#C + [CH2]COCOC; 525.6
C-H: [C]#CCCOCOC + [H]; 558.0

**C#CCOCBr**

C-Br: C#CCO[CH2] + [Br]; 293.0
C-O: C#C[CH2] + [O]CBr; 303.9
C-H: C#C[CH]OCBr + [H]; 363.9
C-O: C#CC[O] + [CH2]Br; 369.5
C-H: C#CCO[CH]Br + [H]; 411.7
C-C: [C]#C + [CH2]OCBr; 507.6
C-H: [C]#CCOCBr + [H]; 558.6

**C#CCOCC#N**

C-O: C#C[CH2] + N#CC[O]; 312.8
C-O: C#CC[O] + [CH2]C#N; 319.9
C-H: C#C[CH]OCC#N + [H]; 361.2
C-H: C#CCO[CH]C#N + [H]; 370.8
C-C: C#CCO[CH2] + [C]#N; 479.5
C-C: [C]#C + [CH2]OCC#N; 506.8
C-H: [C]#CCOCC#N + [H]; 558.6

**C#CCOCC(=O)OC**

C-O: C#C[CH2] + COC(=O)C[O]; 305.0
C-O: C#CC[O] + [CH2]C(=O)OC; 333.4
C-H: C#C[CH]OCC(=O)OC + [H]; 352.2
C-C: C#CCO[CH2] + CO[C]=O; 367.6
C-H: C#CCO[CH]C(=O)OC + [H]; 369.3
C-O: C#CCOC[C]=O + C[O]; 411.4
C-H: C#CCOCC(=O)O[CH2] + [H]; 411.7
C-C: [C]#C + [CH2]OCC(=O)OC; 500.4
C-H: [C]#CCOCC(=O)OC + [H]; 550.8

**C#CCOCC(C)C**

C-O: C#C[CH2] + CC(C)C[O]; 301.3
C-H: C#C[CH]OCC(C)C + [H]; 351.0
C-C: C#CCO[CH2] + C[CH]C; 361.2
C-O: C#CC[O] + [CH2]C(C)C; 366.8
C-C: C#CCOC[CH]C + [CH3]; 375.2
C-H: C#CCO[CH]C(C)C + [H]; 402.0
C-H: C#CCOC[C](C)C + [H]; 408.9
C-H: C#CCOCC([CH2])C + [H]; 425.9
C-C: [C]#C + [CH2]OCC(C)C; 499.3
C-H: [C]#CCOCC(C)C + [H]; 556.3

**C#CCOCC(F)(F)F**

C-O: C#C[CH2] + [O]CC(F)(F)F; 304.6
C-H: C#C[CH]OCC(F)(F)F + [H]; 356.0
C-O: C#CC[O] + [CH2]C(F)(F)F; 360.6
C-C: C#CCO[CH2] + F[C](F)F; 397.9
C-H: C#CCO[CH]C(F)(F)F + [H]; 405.7
C-C: [C]#C + [CH2]OCC(F)(F)F; 503.7
C-F: C#CCOC[C](F)F + [F]; 531.2
C-H: [C]#CCOCC(F)(F)F + [H]; 557.9